**Heats of reaction (calculated, gas phase, 298.15 K, from a machine-learned potential, ±3 kJ/mol)**

reaction: type | heat of reaction (kJ/mol)
C#[N+][O-] + Cc1ccc(F)cc1 ⇌ [O-][N+]#Cc1ccc(F)cc1 + C (methane): reverse of the exchange of groups with methane | -30
[O-][N+]#Cc1ccc(F)cc1Cl + Cl (hydrogen chloride) ⇌ [O-][N+]#Cc1ccc(F)cc1 + ClCl (chlorine): reverse of the chlorination of the aromatic ring | 114
[O-][N+]#Cc1ccccc1Cl + Cl (hydrogen chloride) ⇌ [O-][N+]#Cc1ccccc1 + ClCl (chlorine): reverse of the chlorination of the aromatic ring | 117
C#[N+][O-] + Cc1ccccc1 (toluene) ⇌ [O-][N+]#Cc1ccccc1 + C (methane): reverse of the exchange of groups with methane | -32
[O-][N+]#Cc1cc(Cl)co1 + Cl (hydrogen chloride) ⇌ [O-][N+]#Cc1ccco1 + ClCl (chlorine): reverse of the chlorination of the aromatic ring | 104
[O-][N+]#Cc1occc1Cl + Cl (hydrogen chloride) ⇌ [O-][N+]#Cc1ccco1 + ClCl (chlorine): reverse of the chlorination of the aromatic ring | 107